Isomers, computed (gas phase, 298.15 K):

C10H14BClO2 (±0.6 kcal/mol)

{"isomer": "Cc1ccc([C@@H](Cl)CCB(O)O)cc1", "enthalpy_above_the_lowest_of_these_kcal_per_mol": 0.0}
{"isomer": "OB(O)[C@@H](Cl)CCCc1ccccc1", "enthalpy_above_the_lowest_of_these_kcal_per_mol": 2.1}

C11H20N2O (±0.2 kcal/mol)

{"isomer": "C=C[C@@H]1C[C@H](C(N)=O)CC[C@H]1N(C)C", "enthalpy_above_the_lowest_of_these_kcal_per_mol": 0.0}
{"isomer": "C=C[C@@H]1C[C@@H](C(N)=O)CC[C@H]1N(C)C", "enthalpy_above_the_lowest_of_these_kcal_per_mol": 0.7}
{"isomer": "C=C[C@@H]1C[C@@H](C(N)=O)CC[C@@H]1N(C)C", "enthalpy_above_the_lowest_of_these_kcal_per_mol": 1.4}
{"isomer": "C=C[C@@H]1C[C@H](C(N)=O)CC[C@@H]1N(C)C", "enthalpy_above_the_lowest_of_these_kcal_per_mol": 4.8}

C10H20N2S (±0.2 kcal/mol)

{"isomer": "C[C@@H]([C@@H]1CCCCS1)N1CCNC1", "enthalpy_above_the_lowest_of_these_kcal_per_mol": 0.0}
{"isomer": "C[C@@H]([C@H]1CCCCS1)N1CCNC1", "enthalpy_above_the_lowest_of_these_kcal_per_mol": 0.2}

C13H21NS2 (±0.3 kcal/mol)

{"isomer": "C=C[C@@H]1CC[C@@H]2CSCN[C@@]21SC1CCC1", "enthalpy_above_the_lowest_of_these_kcal_per_mol": 0.0}
{"isomer": "C=C[C@@H]1CC[C@@H]2CSCN[C@]21SC1CCC1", "enthalpy_above_the_lowest_of_these_kcal_per_mol": 0.8}
{"isomer": "C=C[C@@H]1CC[C@H]2CSCN[C@]21SC1CCC1", "enthalpy_above_the_lowest_of_these_kcal_per_mol": 1.5}
{"isomer": "C=C[C@@H]1CC[C@H]2CSCN[C@@]21SC1CCC1", "enthalpy_above_the_lowest_of_these_kcal_per_mol": 3.1}

C15H28BrNO2SSi (±0.3 kcal/mol)

{"isomer": "CC(C)(C)[C@@H]1CC[C@]2([Si](C)(C)C[N+](=O)[O-])SCC[C@@H]2[C@@H]1Br", "enthalpy_above_the_lowest_of_these_kcal_per_mol": 0.0}
{"isomer": "CC(C)(C)[C@@H]1CC[C@@]2([Si](C)(C)C[N+](=O)[O-])SCC[C@H]2[C@H]1Br", "enthalpy_above_the_lowest_of_these_kcal_per_mol": 0.2}
{"isomer": "CC(C)(C)[C@@H]1CC[C@@]2([Si](C)(C)C[N+](=O)[O-])SCC[C@@H]2[C@@H]1Br", "enthalpy_above_the_lowest_of_these_kcal_per_mol": 1.2}
{"isomer": "CC(C)(C)[C@@H]1CC[C@@]2([Si](C)(C)C[N+](=O)[O-])SCC[C@@H]2[C@H]1Br", "enthalpy_above_the_lowest_of_these_kcal_per_mol": 2.9}

C16H14O (±0.7 kcal/mol)

{"isomer": "O=Cc1cccc(/C=C/Cc2ccccc2)c1", "enthalpy_above_the_lowest_of_these_kcal_per_mol": 0.0}
{"isomer": "CC#CCc1cccc(Oc2ccccc2)c1", "enthalpy_above_the_lowest_of_these_kcal_per_mol": 30.4}
{"isomer": "C#Cc1cccc(OCCc2ccccc2)c1", "enthalpy_above_the_lowest_of_these_kcal_per_mol": 32.6}
{"isomer": "C#CCCc1cccc(Oc2ccccc2)c1", "enthalpy_above_the_lowest_of_these_kcal_per_mol": 33.1}
{"isomer": "C#CCOc1cccc(Cc2ccccc2)c1", "enthalpy_above_the_lowest_of_these_kcal_per_mol": 37.6}